Effects of one substituent (computed, isolated molecules, 298.15 K, ±0.5 kcal/mol)

Bond dissociation enthalpy:

substituent,molecule,product,bond dissociation enthalpy (kcal/mol)
H,O=CCC(=O)CCl,[CH2]C=O + O=[C]CCl,75.9
mercapto,O=C(S)CC(=O)CCl,[CH2]C(=O)S + O=[C]CCl,77.7
carboxymethyl,O=C(O)CC(=O)CC(=O)CCl,[CH2]C(=O)CC(=O)O + O=[C]CCl,77.8
isopropyl,CC(C)C(=O)CC(=O)CCl,[CH2]C(=O)C(C)C + O=[C]CCl,78.4
methoxy,COC(=O)CC(=O)CCl,[CH2]C(=O)OC + O=[C]CCl,79.5
dimethylamino,CN(C)C(=O)CC(=O)CCl,[CH2]C(=O)N(C)C + O=[C]CCl,81.5

substituent,molecule,product,bond dissociation enthalpy (kcal/mol)
isopropyl,CC(C)CC(=O)N(C)CCN,[CH2]N(CCN)C(=O)CC(C)C + [H],91.6
cyclopropyl,CN(CCN)C(=O)CC1CC1,[CH2]N(CCN)C(=O)CC1CC1 + [H],91.7
benzyl,CN(CCN)C(=O)CCc1ccccc1,[CH2]N(CCN)C(=O)CCc1ccccc1 + [H],92.0
bromo,CN(CCN)C(=O)CBr,[CH2]N(CCN)C(=O)CBr + [H],92.3
silyl,CN(CCN)C(=O)C[SiH3],[CH2]N(CCN)C(=O)C[SiH3] + [H],92.3
isopropenyl,C=C(C)CC(=O)N(C)CCN,[CH2]N(CCN)C(=O)CC(=C)C + [H],93.0
amino,CN(CCN)C(=O)CN,[CH2]N(CCN)C(=O)CN + [H],93.0
chloro,CN(CCN)C(=O)CCl,[CH2]N(CCN)C(=O)CCl + [H],93.0
cyano,CN(CCN)C(=O)CC#N,[CH2]N(CCN)C(=O)CC#N + [H],93.1
hydroxymethyl,CN(CCN)C(=O)CCO,[CH2]N(CCN)C(=O)CCO + [H],93.6
aminomethyl,CN(CCN)C(=O)CCN,[CH2]N(CCN)C(=O)CCN + [H],93.8
carbamoyl,CN(CCN)C(=O)CC(N)=O,[CH2]N(CCN)C(=O)CC(N)=O + [H],94.0

Oxime formation with NO:

substituent,molecule,product,reaction enthalpy (kcal/mol)
cyano,COC(=O)CC(C#N)CC=O,COC(=O)CC(C#N)CC=NO + O,-14.3
methoxy,COC(=O)CC(CC=O)OC,COC(=O)CC(CC=NO)OC + O,-13.5
acetamido,COC(=O)CC(CC=O)NC(C)=O,COC(=O)CC(CC=NO)NC(C)=O + O,-13.3
2-thienyl,COC(=O)CC(CC=O)c1cccs1,COC(=O)CC(CC=NO)c1cccs1 + O,-13.3
difluoromethyl,COC(=O)CC(CC=O)C(F)F,COC(=O)CC(CC=NO)C(F)F + O,-12.4
H,COC(=O)CCCC=O,COC(=O)CCCC=NO + O,-12.0
carboxy,COC(=O)CC(CC=O)C(=O)O,COC(=O)CC(CC=NO)C(=O)O + O,-11.7